Geometry, calculated (isolated molecules, Å, at the energy minimum):

CS[C@@H]1Cc2[nH]cnc2[C@@H]1CN, C8H13N3S:

Rotational constants (GHz): 1.425, 0.596, 0.459

25
C8H13N3S
C 0.4424 0.9748 0.8322
H -1.9858 -0.3314 0.4699
C 1.2890 -1.0064 -0.4082
H -2.2753 1.5970 -0.8124
H 1.0077 -1.9831 -0.8027
H -0.1854 3.9893 0.1466
N 0.1532 3.0985 0.4589
C 1.1640 2.8955 1.3621
N 2.4763 -1.1638 0.4253
S -1.6086 -1.4055 -1.6038
H -0.8933 1.2685 -1.8602
H -0.9131 -3.1601 -0.0954
H 2.7139 -0.2816 0.8648
H 1.6959 3.7167 1.8106
C -1.2561 1.2138 -0.8299
N 1.3784 1.6206 1.6072
H 3.2682 -1.4444 -0.1361
C -1.8348 -2.8866 -0.6052
H -2.1187 -3.6905 -1.2797
C -1.2039 -0.2443 -0.2868
C -0.3116 1.8531 0.1258
C 0.1620 -0.4474 0.4513
H 0.0342 -1.1034 1.3137
H 1.4304 -0.3431 -1.2719
H -2.6289 -2.7363 0.1238

CS[C@@H]1Cc2[nH]cnc2[C@H]1CN, C8H13N3S:

Rotational constants (GHz): 1.124, 0.736, 0.560

25
C8H13N3S
N 2.1335 1.5570 -0.6253
H -2.0534 -0.0768 -3.4188
H -2.8099 1.2972 -1.4360
C -1.5175 -0.0164 -2.4873
H 3.0512 -0.0139 0.3816
S 0.0419 -0.9946 2.6545
C -1.0656 0.5752 -0.4269
C -0.1235 -0.2677 -0.9133
H 1.5429 1.7037 -1.4345
H -1.5174 -2.7539 2.5535
H 2.6537 -0.4185 -1.2905
C 2.3059 0.1219 -0.4038
N -1.9733 0.7445 -1.4405
H -0.8177 -2.4803 0.9486
C -0.8057 1.0700 0.9492
H -1.6303 0.9210 1.6475
C -1.2137 -1.9940 1.8376
C 0.9896 -0.5009 0.0534
H 3.0235 1.9878 -0.8344
H 1.1666 -1.5619 0.2417
N -0.3933 -0.6404 -2.2104
C 0.4285 0.1899 1.3422
H 1.2002 0.8201 1.7810
H -0.5343 2.1264 0.9626
H -2.0820 -1.3956 1.5681

CS[C@@H]1N(C(C)(C)C)CCC[C@@]1(/N=N/[C@H]1CC[C@@](F)(C#N)C1)NN, C16H29FN6S:

Rotational constants (GHz): 0.498, 0.107, 0.099

53
C16H29FN6S
C -0.2585 -0.2132 -1.3208
N 1.7186 1.6620 6.8606
H -1.3735 -0.0400 -5.0534
N 1.2365 1.5971 -0.7139
C -1.0942 0.0495 -4.0045
C 1.1484 -0.6724 -4.7195
C 2.4180 -1.1570 -0.8084
H 0.7777 -0.8171 -5.7347
H 0.5313 2.2225 -1.0826
H 2.2288 -0.1306 1.0996
H 2.0966 -2.0912 -2.7145
C 0.5854 0.4014 -0.1858
H -3.7356 -1.1536 -0.1586
H 1.5061 0.3509 -4.6146
C -1.5896 0.1317 3.7065
C -0.3807 1.3867 5.3092
N -0.0152 0.7989 1.9894
C -2.9598 -0.5042 -0.5581
H -0.9129 0.5691 -1.6990
N 2.0203 2.3431 0.2058
C -0.5065 -2.3636 -3.9093
H -2.5852 0.3863 4.0667
S -1.4381 -1.4755 -0.5859
H -1.0318 -0.6410 5.7067
H 0.2827 -3.1056 -3.7918
H 1.0482 -1.3948 0.8433
H 3.0264 -0.3687 -1.2540
H 0.7791 2.2875 3.7233
H -3.2461 -0.1941 -1.5615
C 0.0282 -0.9403 -3.7118
H -2.8455 0.3657 0.0831
C 0.7809 1.5506 6.1943
H 0.9571 -2.5954 -1.4723
N -0.3990 0.8831 0.8139
H 1.9928 -1.3455 -4.5812
C 1.5986 -0.5948 0.3441
H 0.3050 -0.4887 4.5490
H 1.6667 2.2497 1.1550
N 0.5869 -0.7044 -2.3594
F -1.4993 1.8410 6.0027
C -0.6362 -0.0515 4.8834
C -1.0046 1.3300 2.9412
H -0.6989 3.1615 4.1335
H -1.9834 -0.1544 -3.4092
H 3.0857 -1.9380 -0.4417
H -1.7648 1.8891 2.3964
C 1.5040 -1.7296 -1.8783
H -0.9055 -2.4644 -4.9193
H -1.2972 -2.5864 -3.1958
H -1.6647 -0.7478 3.0698
H 2.9546 1.9583 0.1920
C -0.2683 2.1723 3.9995
H -0.7698 1.0757 -3.8291

CS[C@@H]1N[C@@H](C(=O)Nc2cncnc2)S[C@@H]2CNCO[C@H]21, C12H17N5O2S2:

Rotational constants (GHz): 0.408, 0.157, 0.139

38
C12H17N5O2S2
C 4.2177 0.2004 -0.9665
C -3.9964 -0.2464 -1.5014
H -1.4755 -0.4620 -0.7755
N 3.8493 -0.2398 -3.6126
O -2.5187 1.2125 0.8952
H 0.0954 0.8777 0.6968
H -3.3026 -0.3124 -2.3367
H -0.7368 1.0792 3.6263
H -4.0026 0.7578 -1.0901
C -2.5508 2.1577 1.9609
C 0.2587 -2.0033 0.7021
N 5.1302 0.6530 -1.8167
N -1.2566 2.6357 2.3548
C -1.7984 0.0551 1.2772
C 0.9973 -1.5672 -0.5874
H -3.1601 2.9844 1.6095
N 2.1808 -0.9261 -0.3976
S 0.5955 -0.9692 2.1491
C 2.9343 -0.6917 -2.7517
H -2.2521 -0.3995 2.1678
C 3.0790 -0.4899 -1.3785
H -3.0233 1.6900 2.8302
H 4.3922 0.3887 0.0882
C 4.8948 0.4061 -3.1071
O 0.5329 -1.8528 -1.6739
C -0.3610 0.4636 1.6016
C -0.3740 1.5293 2.6984
S -3.5702 -1.4511 -0.2309
H 2.3955 -0.6976 0.5634
H 0.6295 1.9089 2.8856
C -1.8713 -0.9403 0.1302
H -1.3046 -2.8328 -0.2575
N -1.1618 -2.1641 0.4911
H 5.6302 0.7693 -3.8111
H -4.9932 -0.5088 -1.8488
H 0.6698 -2.9813 0.9640
H -0.8546 3.1820 1.6035
H 2.0815 -1.2150 -3.1518

CS[C@@H]1N[C@@](Cl)([N+](=O)[O-])C[C@@H]1S, C5H9ClN2O2S2:

Rotational constants (GHz): 0.954, 0.457, 0.400

21
C5H9ClN2O2S2
N 0.8131 -2.3767 0.8499
N 0.1348 -0.0626 1.3262
O 0.2296 -2.6696 1.8785
Cl 2.7170 -0.5766 1.0094
O 1.2470 -3.1556 0.0241
C -0.8441 -0.4400 -0.7868
S -1.5658 1.9507 0.6493
H -1.3422 -0.4480 -3.0623
H 0.0491 -0.3073 2.3001
C 1.0167 -0.8395 0.5783
H -0.1458 3.7884 0.2988
H 1.1256 0.4127 -1.1327
H -1.9594 -0.2907 1.0705
H 0.8010 2.3248 0.6177
H -1.2641 -1.4463 -0.7627
H 1.0354 -1.3160 -1.5364
H 0.0777 2.6012 -1.0000
C -0.0490 2.7296 0.0723
C -1.1049 0.1985 0.6019
S -1.6485 0.4645 -2.1295
C 0.6768 -0.5417 -0.8667

CS[C@@H]1N[C@@](Cl)([N+](=O)[O-])C[C@H]1S, C5H9ClN2O2S2:

Rotational constants (GHz): 0.862, 0.439, 0.382

21
C5H9ClN2O2S2
C 0.3044 -0.9873 1.2940
C 1.4300 -0.6036 0.3260
C -0.9258 -0.3372 0.6628
H -0.1460 1.6690 0.7766
S -2.1967 0.0035 1.8935
O 3.1710 0.9611 0.6925
H -2.3674 -0.2941 -2.0377
C -0.3256 0.9062 0.0104
H -0.6790 -0.1041 -2.5909
H -1.9723 0.8773 -3.3042
S -1.3414 1.7440 -1.2113
O 2.9750 -0.6622 2.1211
N 2.6426 -0.0467 1.1286
H 0.5118 -0.5420 2.2672
Cl 2.1430 -1.9993 -0.5371
H 0.2260 -2.0617 1.4177
C -1.6166 0.4085 -2.3906
H -1.3245 -0.9875 -0.1139
H -2.9849 0.6967 1.0604
N 0.9009 0.3504 -0.5510
H 1.5754 1.0089 -0.9142